Reaction enthalpies from bond strengths (computed, gas phase, 298.15 K, bond dissociation enthalpies in kcal/mol, ±0.7 kcal/mol):

O=CCC(=O)Nc1cccc(C=O)c1 + O -> O=CCC(=O)Nc1cccc(O)c1 + C=O
Broken: C-C in O=CCC(=O)Nc1cccc(C=O)c1 99.1, O-H in O 118.6
Formed: C-O in O=CCC(=O)Nc1cccc(O)c1 112.2, C-H in C=O 88.1
ΔH = 217.7 - 200.3 = 17.4 kcal/mol

COc1cc(SC2(N(C)C)CCCCN2)c(C(C)=O)cc1C=O + F -> CF + COc1cc(SC2(N(C)C)CCCCN2)c(C=O)cc1C=O
Broken: C-C in COc1cc(SC2(N(C)C)CCCCN2)c(C(C)=O)cc1C=O 83.2, F-H in F 136.3
Formed: C-F in CF 110.3, C-H in COc1cc(SC2(N(C)C)CCCCN2)c(C=O)cc1C=O 90.9
ΔH = 219.5 - 201.2 = 18.3 kcal/mol